Geometry (calculated, gas phase, Å, at the energy minimum)

37
C11H16F7NO2
F -0.6124 0.3794 -2.7474
N 3.9406 -0.9547 0.7697
H 0.6893 1.5878 0.6733
O 1.1638 -1.2133 1.2936
H -3.9280 1.7767 0.2057
H 1.0020 2.4180 -2.2549
O -1.8742 0.2168 0.1295
H 1.2739 3.3681 -0.8053
C -0.1414 -0.8909 1.5353
F 0.2457 -1.5803 -2.5202
C 2.9371 -0.1451 0.0977
F -0.2314 0.2783 2.2687
C -1.3338 -2.0675 -0.2979
C 0.3751 -0.3005 -2.1652
F -2.0368 -1.9948 -1.4180
F 1.5301 0.1038 -2.7194
H -0.5856 1.8209 -0.4800
C -3.6077 1.4193 1.1823
H 2.3780 2.0674 -1.2186
C 0.4333 1.4629 -0.3760
F -2.1608 -2.5575 0.6440
H -2.5900 -0.2812 2.0192
H 1.7393 -1.7747 -0.5841
F -0.3666 -2.9731 -0.4441
H -4.4805 1.3536 1.8303
C 1.5916 -0.8422 -0.0354
C 1.3337 2.3633 -1.2218
H 3.3050 0.1104 -0.8943
H -0.5942 -1.6647 2.1484
H -3.6658 -0.6725 0.6687
C -2.9612 0.0633 1.0549
H -2.9082 2.1361 1.6066
C 0.4051 -0.0665 -0.6543
H 4.1479 -1.7854 0.2307
H 3.5866 -1.2642 1.6651
H 2.8132 0.7793 0.6598
C -0.8127 -0.6762 0.1535
SMILES: CCO[C@]1(C(F)(F)F)[C@H](F)O[C@H](CN)[C@@]1(CC)C(F)(F)F

37
C11H16F7NO2
C -0.3384 -0.1034 -1.1123
C -2.2623 1.4810 -1.0397
F -2.3476 -1.3143 -0.5961
C -1.0153 -1.4955 -0.8889
H -0.9717 -2.1541 -1.7540
F -1.3795 0.1627 -3.2150
F 1.8808 -2.0860 -1.4186
H 2.5577 1.1271 0.3364
H 1.2571 1.9078 -0.5216
C -2.9143 2.2322 0.0933
F 2.6491 -0.1266 -1.9012
N 0.4778 -2.3878 2.9113
O -1.0484 0.9307 -0.4963
H 1.3758 2.6586 1.8005
C 1.4731 1.1803 0.2577
F 0.3803 1.3512 -2.8492
H -2.2486 3.0025 0.4788
H -2.0101 2.1532 -1.8605
H -0.2941 -0.4945 1.4808
C 2.1562 -0.8821 -0.9142
O -0.3805 -2.0890 0.1723
H 1.0598 -2.8763 3.5778
H -3.8266 2.7106 -0.2599
C 0.3846 -1.1041 0.8844
H -3.1685 1.5503 0.9022
H -0.1470 1.8017 1.5731
H -2.9116 0.6958 -1.4110
H -0.1710 -3.0680 2.5358
H 1.1949 1.0252 2.4159
C 0.9322 1.6861 1.5906
F 0.5380 -0.7688 -3.2377
H 2.0203 -1.1535 2.2536
C -0.1783 0.1651 -2.6186
H 1.8495 -2.6092 1.2718
C 0.9652 -0.2026 -0.2272
C 1.2976 -1.8496 1.8298
F 3.1640 -1.0566 -0.0442
SMILES: CCO[C@]1(C(F)(F)F)[C@H](F)O[C@@H](CN)[C@@]1(CC)C(F)(F)F

37
C12H19N5O
H -4.1096 -0.1983 2.9692
C 1.7404 2.5986 -0.0995
H 0.2753 -2.9005 -0.8367
C -0.3502 -0.5229 2.2599
C 1.0727 -0.9323 -1.1953
H 0.1808 0.5772 0.0195
H -2.5133 -0.5562 3.7616
C 0.5363 -0.8846 -2.6280
C -2.5838 -0.9025 1.5417
H 4.6487 2.0526 -2.2518
C 0.3822 -1.9545 -0.3000
C -0.9159 -0.4485 -2.7682
H 2.1280 -1.2060 -1.2545
C -2.3732 0.5548 1.8191
H -0.7278 1.4671 2.6373
N 2.6004 3.5713 -0.2528
H -1.5972 -1.1524 -2.2958
H 0.9943 -2.1340 0.5864
H 1.1816 -0.2045 -3.1860
H -3.3148 -1.2429 0.8256
H 0.6749 -1.8761 -3.0668
H 0.7017 -0.5472 1.9813
N -0.9430 0.7806 1.9250
C -3.0428 -0.3129 2.8521
N 2.9526 1.1332 -1.5221
N 1.0022 0.3581 -0.5338
C 1.9002 1.3362 -0.7380
N 3.6776 3.3703 -1.0490
C -1.2055 -1.5057 1.4591
H 0.8887 2.7883 0.5421
C 3.7806 2.1855 -1.6197
H -1.1809 -0.3641 -3.8212
H -1.1285 -2.5258 1.8455
H -2.9345 1.3209 1.3076
O -0.9009 -1.4777 0.0710
H -1.0754 0.5259 -2.3068
H -0.4215 -0.7712 3.3222
SMILES: CC[C@H](CO[C@H]1CN[C@@H]2C[C@@H]21)Nc1cnncn1

50
C14H29N5S2
C 0.5135 1.4111 2.1679
H -2.5989 -0.8942 -0.6109
H 0.7697 1.9268 5.4543
H -0.3623 -0.0775 -3.9187
H 2.2818 -2.9354 -0.0740
S 3.8403 -1.0899 -0.6118
C 3.0512 1.1001 0.9721
H 2.0784 2.1934 4.2836
H -1.5040 -0.5138 1.7265
N -1.7331 -2.0119 -2.2022
C -0.7184 1.2949 1.2506
H -1.5622 -2.1888 -5.5389
H 3.9784 1.6190 0.7242
H -3.8926 -1.8119 -2.5253
H 3.2432 0.4834 1.8518
H -1.8159 0.6612 2.8293
C 1.5260 -0.8221 0.0656
C -2.9495 -1.9967 -3.0274
S 1.8779 2.4128 1.3966
H -1.0651 3.4990 2.8061
H -1.1237 2.3063 1.1508
C 2.6249 0.2290 -0.1884
H 0.0277 -1.4629 -5.6940
N -1.1634 -0.6152 -4.2216
H -2.4947 -2.6417 -0.3795
C 0.1368 -0.5364 -0.4864
H -0.6012 3.5518 4.5027
H 1.3758 0.5738 4.4939
N -0.7389 -1.6219 -0.0300
C -1.9957 -0.8758 -3.0987
C -0.4293 0.8554 -0.1849
H -0.2277 -2.4937 -0.1130
N 0.1316 1.9037 3.4736
C 1.1502 1.6394 4.4755
N -1.7610 0.4610 1.8379
H 0.2436 -0.5713 -1.5828
H -1.3764 0.9509 -0.7195
H -2.9817 -2.7454 -3.8052
C -0.7242 -1.7812 -4.9765
C -1.9676 -1.7750 -0.7795
H 1.8992 -2.1723 -1.6387
H -0.3060 -2.5725 -4.3485
C 2.2507 -1.9974 -0.6223
H -2.3085 0.0372 -2.6030
C -0.2517 3.3073 3.5013
H 0.5870 3.9730 3.2575
H 1.4673 -1.0317 1.1346
H 0.2456 1.5839 -0.6352
H 0.9369 0.4205 2.3269
H 2.4158 0.8415 -1.0666
SMILES: CN[C@H]1C[N@]1CN[C@H]1C[C@@H](N)[C@H](N(C)C)SC[C@H]2SC[C@@H]21